**Calculated conformers (isolated molecules, atoms numbered as in the SMILES, hydrogens last, ±0.4 kJ/mol)**

O=[N+]([O-])Cc1cccc(Cc2ccccc2)c1

conformer: shape, energy above the lowest (kJ/mol)
1: O1-N2-C4-C5 -88°; N2-C4-C5-C6 86°; C8-C9-C10-C11 132°; C9-C10-C11-C12 111°, 0.00
2: O1-N2-C4-C5 90°; N2-C4-C5-C6 -88°; C8-C9-C10-C11 56°; C9-C10-C11-C12 62°, 0.22
3: O1-N2-C4-C5 -92°; N2-C4-C5-C6 90°; C8-C9-C10-C11 -68°; C9-C10-C11-C12 -65°, 0.23
4: O1-N2-C4-C5 -87°; N2-C4-C5-C6 86°; C8-C9-C10-C11 115°; C9-C10-C11-C12 125°, 0.28
5: O1-N2-C4-C5 85°; N2-C4-C5-C6 -79°; C8-C9-C10-C11 138°; C9-C10-C11-C12 120°, 0.86

O=[N+]([O-])Cc1cccc(OC(F)(F)F)c1

1: O1-N2-C4-C5 90°; N2-C4-C5-C6 90°; C8-C9-O10-C11 93°; C9-O10-C11-F12 60°, 0.00
2: O1-N2-C4-C5 89°; N2-C4-C5-C6 -89°; C8-C9-O10-C11 88°; C9-O10-C11-F12 59°, 0.49
3: O1-N2-C4-C5 100°; N2-C4-C5-C6 -99°; C8-C9-O10-C11 174°; C9-O10-C11-F12 64°, 1.38
4: O1-N2-C4-C5 89°; N2-C4-C5-C6 86°; C8-C9-O10-C11 0°; C9-O10-C11-F12 61°, 1.39
5: O1-N2-C4-C5 89°; N2-C4-C5-C6 -87°; C8-C9-O10-C11 41°; C9-O10-C11-F12 167°, 2.48

O=[N+]([O-])Nc1cccc(CF)c1

1: O1-N2-N4-C5 155°; N2-N4-C5-C6 64°; C8-C9-C10-F11 170°, 0.00
2: O1-N2-N4-C5 -28°; N2-N4-C5-C6 63°; C8-C9-C10-F11 152°, 0.11
3: O1-N2-N4-C5 29°; N2-N4-C5-C6 120°; C8-C9-C10-F11 6°, 0.21